Computed conformers (gas phase, atoms numbered as in the SMILES, hydrogens last, from a machine-learned potential, ±0.1 kcal/mol)

**Cc1c(O[C@@H](COC2(O)CC2)B(O)O)nc(C(C)(C)C)c(F)c1O**

| conformer | shape | ΔE (kcal/mol) |
| --- | --- | --- |
| 1 | C2-C3-O4-C5 -171°; C3-O4-C5-C6 74°; O4-C5-C6-O7 65°; C5-C6-O7-C8 -153°; C6-O7-C8-O9 -71° | 0.00 |
| 2 | C2-C3-O4-C5 -174°; C3-O4-C5-C6 -179°; O4-C5-C6-O7 70°; C5-C6-O7-C8 -160°; C6-O7-C8-O9 -70° | 0.75 |
| 3 | C2-C3-O4-C5 -173°; C3-O4-C5-C6 173°; O4-C5-C6-O7 -68°; C5-C6-O7-C8 159°; C6-O7-C8-O9 66° | 1.24 |
| 4 | C2-C3-O4-C5 178°; C3-O4-C5-C6 -176°; O4-C5-C6-O7 99°; C5-C6-O7-C8 -95°; C6-O7-C8-O9 63°; hydrogen bond O9-H···O14 2.01 Å | 1.38 |
| 5 | C2-C3-O4-C5 179°; C3-O4-C5-C6 -178°; O4-C5-C6-O7 -69°; C5-C6-O7-C8 157°; C6-O7-C8-O9 69° | 2.33 |

**Cc1c(OC(F)(F)F)cc2[nH]nc(P(C)C)c2c1N**

| conformer | shape | ΔE (kcal/mol) |
| --- | --- | --- |
| 1 | C2-C3-O4-C5 98°; C3-O4-C5-F6 67°; N12-C13-P14-C15 12°; C17-C18-N19-H31 159° | 0.00 |
| 2 | C2-C3-O4-C5 101°; C3-O4-C5-F6 68°; N12-C13-P14-C15 95°; C17-C18-N19-H31 -162° | 0.13 |
| 3 | C2-C3-O4-C5 -100°; C3-O4-C5-F6 54°; N12-C13-P14-C15 21°; C17-C18-N19-H31 23° | 0.16 |
| 4 | C2-C3-O4-C5 -179°; C3-O4-C5-F6 -61°; N12-C13-P14-C15 -9°; C17-C18-N19-H31 -160° | 0.84 |
| 5 | C2-C3-O4-C5 -179°; C3-O4-C5-F6 180°; N12-C13-P14-C15 35°; C17-C18-N19-H31 19° | 0.92 |

**Cc1c(OCCCCO)ccc2nnccc12**

| conformer | shape | ΔE (kcal/mol) |
| --- | --- | --- |
| 1 | C2-C3-O4-C5 179°; C3-O4-C5-C6 176°; O4-C5-C6-C7 -80°; C5-C6-C7-C8 54°; C6-C7-C8-O9 55° | 0.00 |
| 2 | C2-C3-O4-C5 -175°; C3-O4-C5-C6 176°; O4-C5-C6-C7 -63°; C5-C6-C7-C8 -179°; C6-C7-C8-O9 179° | 1.35 |
| 3 | C2-C3-O4-C5 126°; C3-O4-C5-C6 -173°; O4-C5-C6-C7 -79°; C5-C6-C7-C8 69°; C6-C7-C8-O9 -73° | 1.52 |
| 4 | C2-C3-O4-C5 -180°; C3-O4-C5-C6 -180°; O4-C5-C6-C7 -179°; C5-C6-C7-C8 179°; C6-C7-C8-O9 -60° | 1.53 |
| 5 | C2-C3-O4-C5 178°; C3-O4-C5-C6 -178°; O4-C5-C6-C7 72°; C5-C6-C7-C8 -69°; C6-C7-C8-O9 -55° | 1.71 |

**Cc1c(OCc2nc(B(O)O)c[nH]2)ccc(Cl)c1C=O**

| conformer | shape | ΔE (kcal/mol) |
| --- | --- | --- |
| 1 | C2-C3-O4-C5 179°; C3-O4-C5-C6 71°; O4-C5-C6-N7 -145°; N7-C8-B9-O10 179°; C8-B9-O10-H26 180° | 0.00 |
| 2 | C2-C3-O4-C5 84°; C3-O4-C5-C6 59°; O4-C5-C6-N7 81°; N7-C8-B9-O10 1°; C8-B9-O10-H26 0° | 2.56 |
| 3 | C2-C3-O4-C5 -179°; C3-O4-C5-C6 -72°; O4-C5-C6-N7 147°; N7-C8-B9-O10 0°; C8-B9-O10-H26 0° | 2.99 |
| 4 | C2-C3-O4-C5 180°; C3-O4-C5-C6 70°; O4-C5-C6-N7 -139°; N7-C8-B9-O10 179°; C8-B9-O10-H26 179° | 6.79 |
| 5 | C2-C3-O4-C5 -168°; C3-O4-C5-C6 62°; O4-C5-C6-N7 37°; N7-C8-B9-O10 0°; C8-B9-O10-H26 -179° | 14.19 |

**Cc1c(OP(C)C)noc1F**

| conformer | shape | ΔE (kcal/mol) |
| --- | --- | --- |
| 1 | C2-C3-O4-P5 166°; C3-O4-P5-C6 -179° | 0.00 |
| 2 | C2-C3-O4-P5 -180°; C3-O4-P5-C6 51° | 1.17 |

**Cc1c([P@@](C)CNN)c(/C=N/O)cc2ccccc12**

| conformer | shape | ΔE (kcal/mol) |
| --- | --- | --- |
| 1 | C2-C3-P4-C5 147°; C3-P4-C6-N7 73°; P4-C6-N7-N8 59°; C6-N7-N8-H29 -30°; C3-C9-C10-N11 141° | 0.00 |
| 2 | C2-C3-P4-C5 113°; C3-P4-C6-N7 162°; P4-C6-N7-N8 -77°; C6-N7-N8-H29 81°; C3-C9-C10-N11 -141° | 0.19 |
| 3 | C2-C3-P4-C5 48°; C3-P4-C6-N7 -49°; P4-C6-N7-N8 179°; C6-N7-N8-H29 -83°; C3-C9-C10-N11 139° | 0.40 |
| 4 | C2-C3-P4-C5 130°; C3-P4-C6-N7 154°; P4-C6-N7-N8 -74°; C6-N7-N8-H29 -34°; C3-C9-C10-N11 148° | 0.71 |
| 5 | C2-C3-P4-C5 22°; C3-P4-C6-N7 170°; P4-C6-N7-N8 -79°; C6-N7-N8-H29 -32°; C3-C9-C10-N11 152° | 1.09 |